Conformers, calculated (gas phase, atoms numbered as in the SMILES, hydrogens last, ±0.4 kJ/mol):

**CS[C@]12C[C@H](Cl)[C@@H](Cl)[C@H]1[C@@H]2O**

| conformer | shape | relative energy (kJ/mol) |
| --- | --- | --- |
| 1 | C1-S2-C3-C4 -71°; C9-C10-O11-H21 -60° | 0.0 |
| 2 | C1-S2-C3-C4 81°; C9-C10-O11-H21 -63° | 4.0 |
| 3 | C1-S2-C3-C4 -74°; C9-C10-O11-H21 -59° | 5.1 |
| 4 | C1-S2-C3-C4 87°; C9-C10-O11-H21 -67° | 7.3 |
| 5 | C1-S2-C3-C4 -84°; C9-C10-O11-H21 70° | 8.3 |

**CS[C@]12C[C@H]1[C@H](NC(=O)N[C@@H]1CCCCC[C@@H]3C[C@@H]31)CN2**

| conformer | shape | relative energy (kJ/mol) |
| --- | --- | --- |
| 1 | C1-S2-C3-C4 -77°; C5-C6-N7-C8 178°; C6-N7-C8-O9 -12°; N7-C8-N10-C11 170°; C8-N10-C11-C12 -70° | 0.0 |
| 2 | C1-S2-C3-C4 139°; C5-C6-N7-C8 -67°; C6-N7-C8-O9 -16°; N7-C8-N10-C11 169°; C8-N10-C11-C12 -70°; hydrogen bond N21-H···O9 2.18 Å | 7.1 |
| 3 | C1-S2-C3-C4 139°; C5-C6-N7-C8 -71°; C6-N7-C8-O9 -11°; N7-C8-N10-C11 29°; C8-N10-C11-C12 -172°; hydrogen bond N21-H···O9 2.18 Å | 17.2 |
| 4 | C1-S2-C3-C4 -77°; C5-C6-N7-C8 170°; C6-N7-C8-O9 9°; N7-C8-N10-C11 -165°; C8-N10-C11-C12 -158° | 20.0 |
| 5 | C1-S2-C3-C4 -76°; C5-C6-N7-C8 177°; C6-N7-C8-O9 -12°; N7-C8-N10-C11 168°; C8-N10-C11-C12 -74° | 28.4 |

**CS[C@]12C[C@H]1[C@@H](NC(=O)N[C@H]1CCCCC[C@H]3C[C@H]31)CN2**

| conformer | shape | relative energy (kJ/mol) |
| --- | --- | --- |
| 1 | C1-S2-C3-C4 146°; C5-C6-N7-C8 179°; C6-N7-C8-O9 -158°; N7-C8-N10-C11 169°; C8-N10-C11-C12 80° | 0.0 |
| 2 | C1-S2-C3-C4 -88°; C5-C6-N7-C8 -168°; C6-N7-C8-O9 -14°; N7-C8-N10-C11 170°; C8-N10-C11-C12 145° | 5.8 |
| 3 | C1-S2-C3-C4 147°; C5-C6-N7-C8 -178°; C6-N7-C8-O9 -133°; N7-C8-N10-C11 41°; C8-N10-C11-C12 98° | 7.5 |
| 4 | C1-S2-C3-C4 137°; C5-C6-N7-C8 -76°; C6-N7-C8-O9 -13°; N7-C8-N10-C11 166°; C8-N10-C11-C12 156° | 20.5 |
| 5 | C1-S2-C3-C4 139°; C5-C6-N7-C8 -166°; C6-N7-C8-O9 -11°; N7-C8-N10-C11 173°; C8-N10-C11-C12 85° | 20.6 |